## Electron affinities of radicals, calculated (gas phase, 298.15 K, ±0.02 eV)

radical: anion; electron affinity (eV)
[O]C(=O)c1ccnnc1: O=C([O-])c1ccnnc1; 4.229
[CH2]C(=O)Nc1ccc(C)cc1: [CH2-]C(=O)Nc1ccc(C)cc1; 1.873
CC(=O)[N]c1ccc(C)cc1: CC(=O)[N-]c1ccc(C)cc1; 2.567
[N-]=[N+]=CC(=O)[CH]c1ccncc1: [N-]=[N+]=CC(=O)[CH-]c1ccncc1; 2.657
[C]#CC1CC(O)C(=O)O1: [C-]#CC1CC(O)C(=O)O1; 3.700
C#CC1C[C](O)C(=O)O1: C#CC1C[C-](O)C(=O)O1; 1.492
C#CC1CC([O])C(=O)O1: C#CC1CC([O-])C(=O)O1; 2.841
O=C1[CH]CC(c2ccccc2)CC1S: O=C1[CH-]CC(c2ccccc2)CC1S; 2.095
O=C1CCC(c2ccccc2)C[C]1S: O=C1CCC(c2ccccc2)C[C-]1S; 1.748
O=C1CCC(c2ccccc2)CC1[S]: O=C1CCC(c2ccccc2)CC1[S-]; 2.682
[C]#CC1CCC(C(F)(F)F)O1: [C-]#CC1CCC(C(F)(F)F)O1; 3.419